Conformers of C[Si](C)(C)[C@H](c1cnon1)[C@H]1CCC[C@@]1(Cl)NN, computed (isolated molecules, atoms numbered as in the SMILES, hydrogens last, ±0.004 eV):

conformer: shape | relative energy (eV)
1: C1-Si2-C5-C6 -167°; Si2-C5-C6-C7 120°; Si2-C5-C11-C12 78°; C14-C15-N17-N18 -178°; C15-N17-N18-H38 -169° | 0.000
2: C1-Si2-C5-C6 -167°; Si2-C5-C6-C7 123°; Si2-C5-C11-C12 77°; C14-C15-N17-N18 -55°; C15-N17-N18-H38 164° | 0.080
3: C1-Si2-C5-C6 -158°; Si2-C5-C6-C7 99°; Si2-C5-C11-C12 178°; C14-C15-N17-N18 -59°; C15-N17-N18-H38 161° | 0.117
4: C1-Si2-C5-C6 -45°; Si2-C5-C6-C7 120°; Si2-C5-C11-C12 83°; C14-C15-N17-N18 -56°; C15-N17-N18-H38 -82° | 0.241